Conformers (calculated, gas phase, atoms numbered as in the SMILES, hydrogens last, ±0.004 eV)

CS(=O)(=O)[C@@](O)(c1ccccn1)c1cncc2conc12:

conformer: shape | ΔE (eV)
1: C1-S2-C5-O6 52°; S2-C5-O6-H25 103°; S2-C5-C7-C8 74°; S2-C5-C13-C14 -7°; hydrogen bond O6-H···N12 1.90 Å | 0.000
2: C1-S2-C5-O6 -56°; S2-C5-O6-H25 115°; S2-C5-C7-C8 73°; S2-C5-C13-C14 0°; hydrogen bond O6-H···N12 1.90 Å | 0.018
3: C1-S2-C5-O6 -39°; S2-C5-O6-H25 117°; S2-C5-C7-C8 64°; S2-C5-C13-C14 120°; hydrogen bond O6-H···N12 1.80 Å | 0.066
4: C1-S2-C5-O6 -46°; S2-C5-O6-H25 125°; S2-C5-C7-C8 57°; S2-C5-C13-C14 113°; hydrogen bond O6-H···N12 1.80 Å | 0.067
5: C1-S2-C5-O6 44°; S2-C5-O6-H25 117°; S2-C5-C7-C8 53°; S2-C5-C13-C14 -100°; hydrogen bond O6-H···N12 1.86 Å | 0.068

N=C(N)Cc1ccc(Cl)cc1:

1: N1-C2-N3-H13 -14°; N1-C2-C4-C5 127°; C2-C4-C5-C6 118° | 0.000
2: N1-C2-N3-H13 -15°; N1-C2-C4-C5 3°; C2-C4-C5-C6 -89° | 0.001
3: N1-C2-N3-H13 -155°; N1-C2-C4-C5 119°; C2-C4-C5-C6 115° | 0.027
4: N1-C2-N3-H13 171°; N1-C2-C4-C5 128°; C2-C4-C5-C6 -60° | 0.068
5: N1-C2-N3-H13 -164°; N1-C2-C4-C5 -109°; C2-C4-C5-C6 -124° | 0.069

CC(C)[C@@H](O)[C@H](O)C=O:

1: C1-C2-C4-O5 -179°; C2-C4-O5-H18 71°; C2-C4-C6-O7 -61°; C4-C6-O7-H20 -131°; C4-C6-C8-O9 127°; hydrogen bond O7-H···O9 2.03 Å | 0.000
2: C1-C2-C4-O5 -62°; C2-C4-O5-H18 84°; C2-C4-C6-O7 -78°; C4-C6-O7-H20 -128°; C4-C6-C8-O9 126°; hydrogen bond O5-H···O7 2.19 Å; hydrogen bond O7-H···O9 2.01 Å | 0.047
3: C1-C2-C4-O5 -65°; C2-C4-O5-H18 82°; C2-C4-C6-O7 -75°; C4-C6-O7-H20 -128°; C4-C6-C8-O9 126°; hydrogen bond O5-H···O7 2.21 Å; hydrogen bond O7-H···O9 2.01 Å | 0.056
4: C1-C2-C4-O5 -174°; C2-C4-O5-H18 -163°; C2-C4-C6-O7 -61°; C4-C6-O7-H20 -41°; C4-C6-C8-O9 -7°; hydrogen bond O5-H···O9 2.25 Å | 0.085
5: C1-C2-C4-O5 66°; C2-C4-O5-H18 -68°; C2-C4-C6-O7 55°; C4-C6-O7-H20 -135°; C4-C6-C8-O9 133°; hydrogen bond O7-H···O9 2.03 Å | 0.127

CC[C@@H](C)C(F)(F)F:

1: C1-C2-C3-C4 63°; C2-C3-C5-F6 177° | 0.000
2: C1-C2-C3-C4 172°; C2-C3-C5-F6 -175° | 0.038
3: C1-C2-C3-C4 -59°; C2-C3-C5-F6 169° | 0.044

CC(=O)C/C=C/[C@@H]1C[C@@H]1CC(C)=O:

1: C1-C2-C4-C5 65°; C2-C4-C5-C6 92°; C5-C6-C7-C8 -178°; C8-C9-C10-C11 -146°; C9-C10-C11-C12 170° | 0.000
2: C1-C2-C4-C5 171°; C2-C4-C5-C6 112°; C5-C6-C7-C8 130°; C8-C9-C10-C11 -163°; C9-C10-C11-C12 -178° | 0.029
3: C1-C2-C4-C5 96°; C2-C4-C5-C6 -115°; C5-C6-C7-C8 -21°; C8-C9-C10-C11 -146°; C9-C10-C11-C12 -52° | 0.046
4: C1-C2-C4-C5 -83°; C2-C4-C5-C6 117°; C5-C6-C7-C8 -15°; C8-C9-C10-C11 -149°; C9-C10-C11-C12 -177° | 0.068

CC(=O)C/C=C\[C@@H]1C[C@@H]1CC(C)=O:

1: C1-C2-C4-C5 174°; C2-C4-C5-C6 -127°; C5-C6-C7-C8 162°; C8-C9-C10-C11 -154°; C9-C10-C11-C12 165° | 0.000
2: C1-C2-C4-C5 176°; C2-C4-C5-C6 121°; C5-C6-C7-C8 170°; C8-C9-C10-C11 -147°; C9-C10-C11-C12 164° | 0.151
3: C1-C2-C4-C5 163°; C2-C4-C5-C6 100°; C5-C6-C7-C8 -35°; C8-C9-C10-C11 -150°; C9-C10-C11-C12 178° | 0.165